**Conformers (computed, gas phase, atoms numbered as in the SMILES, hydrogens last, ±0.004 eV)**

C#CCN[C@@H]1CC[C@@H](CCN)N1:

conformer: shape, relative energy (eV)
1: C2-C3-N4-C5 -60°; C3-N4-C5-C6 -74°; C7-C8-C9-C10 -177°; C8-C9-C10-N11 -71°; C9-C10-N11-H27 -176°; hydrogen bond N11-H···N12 2.27 Å, 0.000
2: C2-C3-N4-C5 -59°; C3-N4-C5-C6 -73°; C7-C8-C9-C10 52°; C8-C9-C10-N11 63°; C9-C10-N11-H27 180°; hydrogen bond N12-H···N11 2.18 Å, 0.047
3: C2-C3-N4-C5 -172°; C3-N4-C5-C6 180°; C7-C8-C9-C10 173°; C8-C9-C10-N11 54°; C9-C10-N11-H27 168°, 0.047
4: C2-C3-N4-C5 175°; C3-N4-C5-C6 -71°; C7-C8-C9-C10 -170°; C8-C9-C10-N11 -60°; C9-C10-N11-H27 -179°, 0.092
5: C2-C3-N4-C5 -57°; C3-N4-C5-C6 -157°; C7-C8-C9-C10 -64°; C8-C9-C10-N11 -177°; C9-C10-N11-H27 180°, 0.101

C#CCN[C@@H]1CC[C@H](CCN)N1:

1: C2-C3-N4-C5 65°; C3-N4-C5-C6 -178°; C7-C8-C9-C10 -44°; C8-C9-C10-N11 -58°; C9-C10-N11-H27 60°, 0.000
2: C2-C3-N4-C5 68°; C3-N4-C5-C6 -75°; C7-C8-C9-C10 169°; C8-C9-C10-N11 60°; C9-C10-N11-H27 60°, 0.001
3: C2-C3-N4-C5 62°; C3-N4-C5-C6 -172°; C7-C8-C9-C10 -47°; C8-C9-C10-N11 -59°; C9-C10-N11-H27 78°; hydrogen bond N11-H···N4 2.20 Å, 0.019
4: C2-C3-N4-C5 175°; C3-N4-C5-C6 -180°; C7-C8-C9-C10 65°; C8-C9-C10-N11 180°; C9-C10-N11-H27 59°, 0.047
5: C2-C3-N4-C5 -66°; C3-N4-C5-C6 -60°; C7-C8-C9-C10 -170°; C8-C9-C10-N11 -53°; C9-C10-N11-H27 -63°, 0.058

C#CCNS(=O)(=O)c1nc(NC(C)=O)cc(C)c1/C=N/O:

1: C2-C3-N4-S5 -129°; C3-N4-S5-O6 -176°; N4-S5-C8-N9 -4°; N9-C10-N11-C12 179°; C10-N11-C12-C13 -178°, 0.000
2: C2-C3-N4-S5 -161°; C3-N4-S5-O6 -176°; N4-S5-C8-N9 10°; N9-C10-N11-C12 -179°; C10-N11-C12-C13 -178°, 0.020
3: C2-C3-N4-S5 84°; C3-N4-S5-O6 46°; N4-S5-C8-N9 106°; N9-C10-N11-C12 -179°; C10-N11-C12-C13 -178°; hydrogen bond N4-H···N20 2.11 Å, 0.028
4: C2-C3-N4-S5 180°; C3-N4-S5-O6 -178°; N4-S5-C8-N9 -105°; N9-C10-N11-C12 -180°; C10-N11-C12-C13 178°; hydrogen bond N4-H···N20 2.13 Å, 0.086
5: C2-C3-N4-S5 177°; C3-N4-S5-O6 163°; N4-S5-C8-N9 107°; N9-C10-N11-C12 -178°; C10-N11-C12-C13 178°, 0.164

C#CCNc1ncncn1:

1: C2-C3-N4-C5 -176°; C3-N4-C5-N6 -179°, 0.000
2: C2-C3-N4-C5 84°; C3-N4-C5-N6 -168°, 0.008
3: C2-C3-N4-C5 79°; C3-N4-C5-N6 -167°, 0.008

C#CCNc1nnc([P@@](CC(F)F)C[C@@H](N)CS)nc1OC:

1: C2-C3-N4-C5 74°; C3-N4-C5-N6 17°; N7-C8-P9-C10 33°; C8-P9-C10-C11 -86°; P9-C10-C11-F12 -63°, 0.000
2: C2-C3-N4-C5 70°; C3-N4-C5-N6 19°; N7-C8-P9-C10 155°; C8-P9-C10-C11 -68°; P9-C10-C11-F12 -66°, 0.011
3: C2-C3-N4-C5 180°; C3-N4-C5-N6 9°; N7-C8-P9-C10 23°; C8-P9-C10-C11 -81°; P9-C10-C11-F12 -61°, 0.012
4: C2-C3-N4-C5 176°; C3-N4-C5-N6 7°; N7-C8-P9-C10 -117°; C8-P9-C10-C11 -173°; P9-C10-C11-F12 -178°, 0.030
5: C2-C3-N4-C5 -76°; C3-N4-C5-N6 -17°; N7-C8-P9-C10 -145°; C8-P9-C10-C11 178°; P9-C10-C11-F12 63°, 0.116

C#CCNc1nnc([P@@](CC(F)F)C[C@H](N)CS)nc1OC:

1: C2-C3-N4-C5 73°; C3-N4-C5-N6 17°; N7-C8-P9-C10 -147°; C8-P9-C10-C11 57°; P9-C10-C11-F12 80°, 0.000
2: C2-C3-N4-C5 75°; C3-N4-C5-N6 17°; N7-C8-P9-C10 -118°; C8-P9-C10-C11 -164°; P9-C10-C11-F12 179°, 0.018
3: C2-C3-N4-C5 176°; C3-N4-C5-N6 8°; N7-C8-P9-C10 -131°; C8-P9-C10-C11 53°; P9-C10-C11-F12 75°, 0.027
4: C2-C3-N4-C5 176°; C3-N4-C5-N6 11°; N7-C8-P9-C10 27°; C8-P9-C10-C11 -171°; P9-C10-C11-F12 64°, 0.088
5: C2-C3-N4-C5 74°; C3-N4-C5-N6 16°; N7-C8-P9-C10 9°; C8-P9-C10-C11 171°; P9-C10-C11-F12 56°, 0.105